Bond strengths (calculated, gas phase, 298.15 K, machine-learned potential, ±0.02 eV)

CC(=O)NCC(=S)OCCC#N

bond	radicals formed	bond dissociation enthalpy (eV)
C-C	[CH2]COC(=S)CNC(C)=O + [C]#N	5.200
N-H	CC(=O)[N]CC(=S)OCCC#N + [H] (hydrogen atom)	4.719
C-H	CC(=O)NCC(=S)O[CH]CC#N + [H] (hydrogen atom)	4.301
C-H	[CH2]C(=O)NCC(=S)OCCC#N + [H] (hydrogen atom)	4.276
C-N	C[C]=O (acetyl radical) + N#CCCOC(=S)C[NH]	4.184
C-O	CC(=O)NC[C]=S + N#CCC[O]	4.154
C-H	CC(=O)NCC(=S)OC[CH]C#N + [H] (hydrogen atom)	4.097
C-C	[CH3] (methyl radical) + N#CCCOC(=S)CN[C]=O	3.901
C-N	CC([NH])=O + [CH2]C(=S)OCCC#N	3.683
C-C	[CH2]NC(C)=O + N#CCCO[C]=S	3.656
C-C	[CH2]OC(=S)CNC(C)=O + [CH2]C#N	3.535
C-H	CC(=O)N[CH]C(=S)OCCC#N + [H] (hydrogen atom)	3.348
C-O	CC(=O)NCC([O])=S + [CH2]CC#N	2.797

CC#CC[N+](=O)[O-]

bond	radicals formed	bond dissociation enthalpy (eV)
C-C	[CH3] (methyl radical) + [C]#CC[N+](=O)[O-]	5.551
C-C	[C]#CC + [CH2][N+](=O)[O-]	5.230
C-H	[CH2]C#CC[N+](=O)[O-] + [H] (hydrogen atom)	3.987
C-H	CC#C[CH][N+](=O)[O-] + [H] (hydrogen atom)	3.733
C-N	[CH2]C#CC + O=[N+][O-]	1.984

NS(=O)(=O)c1ccc2cccnc2c1

bond	radicals formed	bond dissociation enthalpy (eV)
C-H	NS(=O)(=O)c1[c]c2ncccc2cc1 + [H] (hydrogen atom)	5.060
C-H	NS(=O)(=O)c1[c]cc2cccnc2c1 + [H] (hydrogen atom)	4.976
C-H	NS(=O)(=O)c1ccc2c[c]cnc2c1 + [H] (hydrogen atom)	4.923
C-H	NS(=O)(=O)c1c[c]c2cccnc2c1 + [H] (hydrogen atom)	4.910
C-H	NS(=O)(=O)c1ccc2[c]ccnc2c1 + [H] (hydrogen atom)	4.888
C-H	NS(=O)(=O)c1ccc2cc[c]nc2c1 + [H] (hydrogen atom)	4.622
N-H	[NH]S(=O)(=O)c1ccc2cccnc2c1 + [H] (hydrogen atom)	4.602
C-S	N[S](=O)=O + [c]1ccc2cccnc2c1	3.654
N-S	[NH2] (amino radical) + O=[S](=O)c1ccc2cccnc2c1	3.327

CS(=O)(=O)c1ncccc1C1CC1

bond	radicals formed	bond dissociation enthalpy (eV)
C-C	CS(=O)(=O)c1[c]cccn1 + [CH]1CC1	4.998
C-H	CS(=O)(=O)c1nc[c]cc1C1CC1 + [H] (hydrogen atom)	4.922
C-H	CS(=O)(=O)c1ncc[c]c1C1CC1 + [H] (hydrogen atom)	4.846
C-H	CS(=O)(=O)c1n[c]ccc1C1CC1 + [H] (hydrogen atom)	4.722
C-H	CS(=O)(=O)c1ncccc1C1[CH]C1 + [H] (hydrogen atom)	4.696
C-H	[CH2]S(=O)(=O)c1ncccc1C1CC1 + [H] (hydrogen atom)	4.559
C-H	CS(=O)(=O)c1ncccc1[C]1CC1 + [H] (hydrogen atom)	4.202
C-S	C[S](=O)=O + [c]1ncccc1C1CC1	3.235
C-S	[CH3] (methyl radical) + O=[S](=O)c1ncccc1C1CC1	3.179